Calculated positions (bohr) and forces (hartree/bohr, ±0.00018), distorted molecules. Atoms in the order of the SMILES, hydrogens last

# O=C(O)CC/C(O)=C\c1ccc(F)cc1

Energy above the relaxed shape: 0.0874 hartree

atom x y z Fx Fy Fz
O1 -0.045 -6.345 -4.539 -0.0002 -0.0003 0.0004
C2 -0.677 -4.311 -5.366 0.0002 0.0005 0.0003
O3 -1.897 -4.075 -7.570 0.0001 -0.0001 -0.0003
C4 -0.210 -1.796 -4.137 0.0021 0.0004 -0.0006
C5 1.400 -1.935 -1.741 0.0080 -0.0127 -0.0209
C6 0.044 -2.888 0.558 0.0465 -0.0604 -0.1265
O7 -0.448 -5.412 0.623 -0.0063 0.0104 0.0175
C8 -0.358 -1.188 2.102 -0.0913 -0.0709 0.2052
C9 -0.218 1.235 2.906 0.0170 0.0839 -0.0215
C10 -0.763 3.008 1.022 -0.0004 0.0218 0.0027
C11 -0.380 5.581 1.405 -0.0032 0.0011 -0.0013
C12 0.530 6.377 3.716 0.0004 0.0014 -0.0002
F13 0.902 8.861 4.107 0.0000 -0.0009 -0.0001
C14 1.046 4.700 5.655 -0.0021 -0.0017 -0.0019
C15 0.660 2.141 5.231 0.0007 -0.0074 0.0045
H16 -2.134 -5.761 -8.227 -0.0001 -0.0002 0.0000
H17 0.698 -0.602 -5.553 -0.0006 -0.0001 -0.0003
H18 -2.051 -0.944 -3.762 -0.0004 0.0001 0.0001
H19 2.135 -0.058 -1.341 0.0000 -0.0001 -0.0007
H20 3.019 -3.167 -2.096 0.0016 0.0011 -0.0022
H21 -0.037 -6.141 -1.000 0.0007 0.0026 -0.0020
H22 -1.407 -2.516 4.157 0.0258 0.0324 -0.0514
H23 -1.557 2.384 -0.753 0.0014 -0.0004 -0.0002
H24 -0.807 6.953 -0.044 0.0000 0.0006 0.0000
H25 1.737 5.400 7.444 -0.0004 -0.0007 -0.0001
H26 1.063 0.806 6.727 0.0004 -0.0006 -0.0004

# CP(C)/C=C/C(=O)OCc1ccc(Cl)cc1

Energy above the relaxed shape: 0.2681 hartree

atom x y z Fx Fy Fz
C1 5.214 -0.342 6.681 0.0961 0.1903 0.0199
P2 2.432 1.204 7.132 -0.0799 -0.0070 0.1061
C3 3.041 4.466 8.300 -0.0163 -0.0455 0.0333
C4 1.221 1.831 4.298 -0.0195 0.0204 -0.1723
C5 -0.897 0.971 2.931 0.0452 -0.0077 0.1147
C6 -1.604 1.465 0.402 0.2987 0.1569 -0.0007
O7 -0.098 2.766 -1.033 -0.0399 -0.0343 0.0277
O8 -3.533 0.699 -0.107 -0.2857 -0.1055 -0.1220
C9 -4.424 1.074 -2.989 0.0026 -0.0623 0.0152
C10 -2.966 -1.009 -4.679 -0.1809 -0.0179 0.1189
C11 -1.089 -0.287 -5.988 0.1108 0.0101 -0.0713
C12 0.207 -2.080 -7.412 0.0192 0.0104 -0.0527
C13 -0.985 -4.482 -7.673 0.1538 0.0286 -0.0851
Cl14 0.600 -6.829 -9.875 -0.0165 0.0294 0.0220
C15 -2.687 -5.383 -6.293 -0.0916 0.1453 0.1250
C16 -4.153 -3.398 -4.700 0.1063 -0.0264 -0.0633
H17 6.456 1.236 5.299 -0.0220 -0.0494 0.0307
H18 5.193 -1.929 5.910 -0.0075 -0.1394 -0.0699
H19 6.295 -0.361 8.439 -0.0031 -0.0026 -0.0007
H20 1.325 5.600 8.471 0.0053 -0.0054 -0.0041
H21 4.360 5.085 7.060 0.0393 0.0380 -0.0397
H22 3.978 4.235 10.135 -0.0057 0.0039 -0.0013
H23 2.554 2.843 2.709 -0.0256 -0.0140 0.0393
H24 -2.246 -0.182 3.990 0.0017 0.0023 -0.0018
H25 -3.914 2.951 -3.356 0.0067 0.0237 -0.0088
H26 -6.536 0.723 -2.982 0.0299 0.0044 0.0077
H27 -0.648 1.655 -5.848 0.0190 0.0142 -0.0030
H28 1.892 -1.539 -8.757 -0.0377 -0.0136 0.0329
H29 -3.514 -6.899 -6.618 -0.0683 -0.1434 -0.0216
H30 -5.808 -4.020 -3.902 -0.0345 -0.0036 0.0251

# O=C/C=N/COC(F)(F)F

Energy above the relaxed shape: 0.2901 hartree

atom x y z Fx Fy Fz
O1 3.177 -0.365 6.245 -0.0308 0.0317 -0.1120
C2 3.128 0.457 3.853 0.2749 0.0478 0.2794
C3 1.774 0.055 1.995 -0.1926 -0.0893 -0.1446
N4 2.380 0.786 -0.212 -0.0234 -0.0165 -0.0532
C5 0.767 -0.105 -2.534 -0.1254 0.1595 0.1471
O6 -1.536 -1.728 -1.720 0.0659 -0.0011 -0.0068
C7 -3.636 -0.492 -1.283 -0.0250 -0.3955 -0.3784
F8 -3.665 1.185 -0.257 -0.0009 0.4614 0.3272
F9 -5.565 -2.010 -0.988 -0.0036 -0.0241 0.0241
F10 -4.365 0.550 -3.972 0.0079 -0.0103 0.0110
H11 5.329 1.386 3.250 -0.0646 -0.0155 0.0160
H12 0.158 -1.304 2.644 0.0137 0.0220 -0.0282
H13 1.775 -1.196 -3.456 0.0941 -0.1028 -0.0973
H14 0.176 1.973 -3.427 0.0098 -0.0672 0.0156

# O=C(O)/C(=C/C1CCC1)C1CC1

Energy above the relaxed shape: 0.0912 hartree

atom x y z Fx Fy Fz
O1 -6.723 0.985 3.725 0.1552 0.0655 -0.0557
C2 -4.115 2.013 2.766 -0.1108 -0.0360 0.0420
O3 -3.441 4.461 3.087 -0.0207 -0.0300 0.0024
C4 -2.178 0.449 1.469 -0.0229 -0.0049 0.0091
C5 0.124 1.419 1.012 0.0020 0.0048 0.0007
C6 2.323 0.079 -0.088 -0.0009 -0.0018 0.0004
C7 4.967 0.616 1.055 0.0003 0.0007 0.0009
C8 6.070 0.486 -1.640 0.0007 -0.0002 0.0000
C9 3.392 1.039 -2.646 -0.0003 0.0002 -0.0012
C10 -2.991 -2.173 0.863 -0.0010 -0.0013 -0.0001
C11 -2.468 -3.307 -1.691 0.0004 0.0002 -0.0010
C12 -5.108 -2.547 -0.991 0.0005 0.0000 -0.0001
H13 -4.837 5.227 3.976 -0.0026 0.0013 0.0016
H14 0.439 3.384 1.507 0.0007 -0.0001 -0.0001
H15 1.999 -1.950 -0.183 -0.0003 0.0005 0.0000
H16 5.050 2.538 1.796 0.0002 -0.0002 -0.0001
H17 5.675 -0.688 2.478 -0.0004 0.0001 -0.0002
H18 7.577 1.793 -2.133 -0.0004 -0.0002 0.0002
H19 6.658 -1.430 -2.109 -0.0001 0.0004 0.0000
H20 2.760 0.087 -4.357 0.0000 0.0001 0.0005
H21 3.073 3.064 -2.843 0.0001 0.0003 0.0000
H22 -2.998 -3.464 2.448 -0.0001 0.0007 0.0001
H23 -2.019 -5.296 -1.775 0.0003 0.0002 0.0000
H24 -1.492 -2.143 -3.055 -0.0001 -0.0003 -0.0001
H25 -6.475 -4.003 -0.583 0.0003 0.0005 0.0004
H26 -5.871 -0.872 -1.873 0.0000 -0.0002 0.0005

# CP(C)/C=C/C=N\c1ccco1

Energy above the relaxed shape: 0.1462 hartree

atom x y z Fx Fy Fz
C1 3.345 -2.370 3.278 -0.0707 -0.0977 0.0960
P2 4.574 0.425 3.684 0.0406 0.1290 -0.0192
C3 7.636 0.259 1.744 -0.0180 -0.0414 0.0320
C4 2.796 2.189 1.167 0.0803 0.0304 0.0473
C5 0.580 1.612 0.347 -0.0748 0.0033 -0.0516
C6 -0.611 3.457 -1.639 -0.0910 -0.1589 0.0379
N7 -2.738 2.758 -2.833 0.0594 0.0671 -0.0050
C8 -4.297 0.884 -2.757 -0.0054 -0.0308 0.0476
C9 -6.578 0.465 -3.976 0.0573 0.1908 -0.0814
C10 -7.703 -1.411 -3.034 -0.1068 -0.1557 0.0137
C11 -6.149 -2.640 -1.542 0.0759 -0.0199 0.1174
O12 -4.061 -1.095 -0.825 -0.0316 -0.0014 -0.0704
H13 3.080 -3.040 1.530 0.0032 -0.0324 -0.0683
H14 1.347 -2.794 4.251 0.0386 0.0231 -0.0177
H15 4.494 -3.495 4.630 -0.0012 -0.0110 -0.0199
H16 8.550 2.052 1.708 -0.0048 0.0192 -0.0196
H17 7.135 -0.872 0.037 0.0151 0.0199 0.0056
H18 9.047 -0.755 2.915 -0.0105 -0.0074 -0.0068
H19 3.722 4.048 0.638 -0.0134 -0.0228 0.0034
H20 -0.475 -0.226 0.805 0.0169 0.0361 -0.0078
H21 0.253 4.946 -2.333 0.0450 0.0743 -0.0251
H22 -7.470 1.992 -5.252 0.0226 -0.0313 0.0190
H23 -9.339 -2.470 -3.666 -0.0049 0.0131 -0.0020
H24 -6.006 -4.189 -0.132 -0.0217 0.0044 -0.0249

# O=[N+]([O-])COC(=S)C[SiH3]

Energy above the relaxed shape: 0.0390 hartree

atom x y z Fx Fy Fz
O1 1.031 -1.922 6.465 -0.0009 0.0089 0.0574
N2 0.195 -1.117 4.532 0.0587 -0.1060 -0.0526
O3 -0.582 0.792 3.862 -0.0451 0.0973 -0.0047
C4 0.798 -3.131 2.432 -0.0143 0.0453 -0.0080
O5 0.026 -2.322 0.109 -0.0025 0.0303 -0.0381
C6 1.468 -0.446 -1.217 0.0148 -0.0396 0.0647
S7 4.251 0.349 -0.276 0.0090 0.0029 0.0019
C8 0.136 0.605 -3.246 -0.0267 -0.0238 -0.0831
Si9 -2.168 3.081 -2.538 0.0243 0.0488 0.0265
H10 -0.378 -4.600 2.922 -0.0156 -0.0391 0.0102
H11 2.760 -3.350 2.518 0.0274 -0.0093 0.0075
H12 1.444 1.346 -4.750 -0.0109 -0.0069 0.0178
H13 -1.061 -0.961 -4.202 0.0176 0.0214 0.0135
H14 -3.296 4.134 -4.817 -0.0015 -0.0012 -0.0066
H15 -3.999 2.208 -0.793 -0.0181 -0.0094 0.0110
H16 -0.639 5.216 -1.086 -0.0161 -0.0195 -0.0173

# N#CCC(=N)N

Energy above the relaxed shape: 0.0854 hartree

atom x y z Fx Fy Fz
N1 4.031 3.211 1.060 0.0007 0.0008 -0.0004
C2 2.468 1.735 1.443 -0.0007 -0.0012 -0.0010
C3 0.478 -0.150 1.789 0.0048 0.0010 -0.0079
C4 -1.111 -0.559 -0.575 -0.0834 -0.0105 0.0770
N5 -3.450 -1.126 -0.547 -0.0333 0.0010 0.0367
N6 -0.239 -0.839 -2.766 0.2502 0.0595 -0.0240
H7 -0.738 0.427 3.341 -0.0013 -0.0004 -0.0020
H8 1.368 -1.937 2.299 0.0001 -0.0002 -0.0005
H9 -4.117 -1.208 1.247 -0.0046 0.0016 0.0018
H10 1.728 0.650 -2.899 -0.0667 -0.0620 0.0015
H11 -0.872 -0.550 -4.357 -0.0657 0.0102 -0.0812

# C/N=C/C=C\[C@@H]1CO1

Energy above the relaxed shape: 0.2393 hartree

atom x y z Fx Fy Fz
C1 4.952 3.012 -2.385 0.3219 0.1566 0.1482
N2 3.211 1.895 -3.193 -0.3330 -0.1182 -0.0355
C3 1.126 1.614 -1.276 0.0751 -0.0801 -0.0932
C4 -0.959 -0.187 -2.275 -0.0458 0.0553 0.0574
C5 -2.835 -0.948 -0.458 0.0135 -0.0167 -0.1386
C6 -2.815 -1.215 2.106 0.1452 0.0668 0.1222
C7 -3.372 -3.414 3.649 -0.0678 -0.0002 -0.0335
O8 -4.833 -0.963 3.654 -0.0303 -0.0026 -0.0078
H9 5.657 5.102 -2.801 -0.0274 -0.0299 -0.0120
H10 6.834 2.038 -3.047 -0.0217 0.0133 0.0082
H11 5.225 3.190 -0.109 -0.0073 -0.0063 -0.0342
H12 2.092 1.182 0.606 -0.0253 0.0201 -0.0177
H13 -1.742 0.069 -4.302 0.0259 -0.0106 0.0359
H14 -4.425 -1.926 -1.367 -0.0010 0.0059 0.0016
H15 -0.857 -0.179 3.069 -0.0521 -0.0192 -0.0278
H16 -4.428 -4.557 2.268 0.0021 -0.0205 0.0268
H17 -3.279 -3.759 5.639 0.0280 -0.0136 0.0001